Electron affinities of radicals (computed, gas phase, 298.15 K, machine-learned potential, ±0.6 kcal/mol)

radical                         anion                           electron affinity (kcal/mol)
N#CC1=Cc2cccc(Cc3ccccc3)c2[N]1  N#Cc1cc2cccc(Cc3ccccc3)c2[n-]1  75.9
N#CC1=Cc2cccc(F)c2[N]1          N#Cc1cc2cccc(F)c2[n-]1          78.2